Computed bonds broken and formed (isolated molecules, 298.15 K, bond dissociation enthalpies in kcal/mol, machine-learned potential, ±0.5 kcal/mol)

CCOc1nc[nH]n1 + ammonia, N → ethylamine, CCN + Oc1nc[nH]n1
Broken: C-O in CCOc1nc[nH]n1 70.7, N-H in ammonia, N 107.2
Formed: C-N in ethylamine, CCN 85.1, O-H in Oc1nc[nH]n1 91.2
ΔH = 177.9 - 176.3 = 1.6 kcal/mol

CCOc1ncco1 + chlorine, ClCl → hydrogen chloride, Cl + ClCCOc1ncco1
Broken: H-C in CCOc1ncco1 103.2, Cl-Cl in chlorine, ClCl 57.8
Formed: H-Cl in hydrogen chloride, Cl 103.0, C-Cl in ClCCOc1ncco1 84.5
ΔH = 161.0 - 187.5 = -26.5 kcal/mol